Geometry and vibrations, computed (isolated molecules, Å, at the energy minimum):

**CC(C)=CB(O)O, C4H9BO2**

Frequencies (harmonic, cm-1): 38, 132, 136, 191, 207, 326, 345, 436, 451, 515, 560, 576, 664, 797, 851, 882, 966, 1010, 1016, 1043, 1099, 1106, 1195, 1324, 1397, 1409, 1426, 1431, 1482, 1487, 1500, 1508, 1694, 3027, 3031, 3082, 3088, 3090, 3129, 3183, 3850, 3898
Zero-point energy: 83.7 kcal/mol
Entropy at 298.15 K (vibrations below 60 cm^-1 counted as 60): 374.6 J/(mol K)
Rotational constants (GHz): 4.922, 1.535, 1.187

16
C4H9BO2
C -0.2644 0.6875 0.0553
H -0.7035 2.5181 1.0750
H -1.2704 -0.7934 1.0671
H 1.3644 2.0085 -0.3273
H -2.0142 1.3291 1.1404
H -1.6880 2.2355 -0.3459
B 0.4555 -1.8343 0.0597
H 1.5360 0.4283 -1.1127
H 0.3953 1.6318 -1.7351
H 1.9761 -2.6204 -0.8229
O 0.1194 -3.0874 0.5091
O 1.5787 -1.7538 -0.7120
C -0.4122 -0.5983 0.4251
H -0.6747 -3.0944 1.0422
C -1.2283 1.7430 0.5132
C 0.8304 1.2003 -0.8311

**CC(C)=CCC(=O)O, C6H10O2**

Frequencies (harmonic, cm-1): 10, 40, 96, 124, 192, 271, 306, 381, 434, 455, 500, 590, 619, 736, 798, 838, 913, 961, 970, 1011, 1038, 1104, 1128, 1150, 1231, 1269, 1308, 1374, 1385, 1419, 1427, 1478, 1481, 1496, 1500, 1509, 1728, 1816, 3027, 3034, 3078, 3086, 3090, 3126, 3145, 3154, 3167, 3773
Zero-point energy: 95.4 kcal/mol
Entropy at 298.15 K (vibrations below 60 cm^-1 counted as 60): 398.8 J/(mol K)
Rotational constants (GHz): 3.728, 1.132, 0.997

18
C6H10O2
H 2.9799 1.7969 -1.4777
H -1.7757 0.7855 -0.5171
C 0.4752 -0.1685 -1.5676
C -0.4414 -1.0558 2.1177
H 1.2989 -1.2845 0.1470
C 1.2453 1.1237 -1.6241
C -1.7489 0.3568 0.4800
H 0.9669 -0.8912 -2.2174
H -0.4459 -0.2642 2.8690
O 2.5718 0.9222 -1.4706
H -1.3067 -1.6898 2.3195
H 0.4601 -1.6509 2.2474
C 0.4408 -0.6976 -0.1575
H -2.6501 -0.2401 0.6311
H -1.7924 1.1807 1.1941
C -0.5271 -0.4728 0.7380
H -0.5193 0.0296 -1.9532
O 0.7687 2.2199 -1.7586

**CC(C)=CCN, C5H11N**

Frequencies (harmonic, cm-1): 56, 130, 154, 212, 237, 312, 364, 414, 491, 515, 774, 853, 890, 913, 968, 1014, 1040, 1088, 1103, 1125, 1162, 1262, 1346, 1389, 1395, 1418, 1425, 1481, 1488, 1500, 1501, 1510, 1664, 1727, 3022, 3030, 3052, 3080, 3083, 3106, 3121, 3126, 3147, 3491, 3574
Zero-point energy: 96.9 kcal/mol
Entropy at 298.15 K (vibrations below 60 cm^-1 counted as 60): 361.2 J/(mol K)
Rotational constants (GHz): 6.650, 1.891, 1.627

17
C5H11N
H 0.0706 -1.4032 2.8775
C -0.0248 -1.5844 0.8430
H -1.3043 -0.8377 2.2443
H -1.6084 1.1059 -1.5111
H 1.7330 1.9949 -0.0619
H -0.5109 0.1852 -2.5182
H -0.7834 -1.8930 0.1273
H 0.7411 -2.3616 0.8349
N -0.6355 -1.5948 2.1777
C 0.9198 1.8493 -0.7700
H 1.3305 1.8900 -1.7810
H -1.4570 -0.6361 -1.2778
C -0.9050 0.2712 -1.5035
H 1.4122 0.0525 1.0812
C 0.5858 -0.2714 0.4534
C 0.2109 0.5464 -0.5386
H 0.2254 2.6870 -0.6772

**CC(C)=C[Si](C)(C)C, C7H16Si**

Frequencies (harmonic, cm-1): 59, 87, 118, 138, 155, 156, 170, 198, 202, 206, 211, 252, 304, 360, 447, 456, 625, 676, 696, 699, 713, 763, 789, 819, 849, 864, 865, 893, 962, 1010, 1090, 1101, 1181, 1287, 1287, 1295, 1340, 1413, 1419, 1456, 1461, 1461, 1469, 1470, 1478, 1480, 1489, 1496, 1498, 1674, 3023, 3026, 3026, 3027, 3028, 3080, 3083, 3090, 3107, 3108, 3109, 3111, 3114, 3115, 3129, 3142
Zero-point energy: 131.4 kcal/mol
Entropy at 298.15 K (vibrations below 60 cm^-1 counted as 60): 458.1 J/(mol K)
Rotational constants (GHz): 2.408, 0.974, 0.897

24
C7H16Si
H 0.2693 -0.5973 3.7372
H -1.1330 1.9495 -1.1012
C -0.5520 -0.7662 3.0376
H 0.8055 1.5833 2.4595
H 2.6036 -0.1692 -1.0088
H -0.3921 -1.8871 0.6675
H -0.9104 1.8572 2.2273
H -0.7050 -1.8377 2.9326
H 1.9532 1.4257 -0.6438
H -2.1531 0.6198 -1.6408
H 0.1674 1.8150 0.8294
H -0.9801 1.3375 -2.7468
H 2.0396 0.8736 -2.3158
C -0.2089 -0.8175 0.5695
C -0.2603 -0.1171 1.7149
C -1.1507 1.0447 -1.7090
C -0.0352 1.3652 1.7976
H 0.7659 -2.4525 -1.9870
H -1.4446 -0.3290 3.4899
H -0.9487 -2.1436 -2.2553
C 0.0436 -1.6907 -2.2850
H 0.2544 -1.4172 -3.3198
C 1.8389 0.5557 -1.2910
Si 0.1326 -0.2020 -1.1585

**CC(C)=Cc1ccc(C(F)(F)F)cc1, C11H11F3**

Frequencies (harmonic, cm-1): 5, 47, 62, 89, 141, 178, 186, 225, 252, 279, 349, 381, 399, 413, 416, 464, 491, 523, 585, 606, 643, 670, 745, 777, 819, 839, 857, 870, 888, 973, 979, 993, 1011, 1037, 1080, 1092, 1103, 1127, 1174, 1201, 1206, 1214, 1256, 1327, 1342, 1360, 1377, 1419, 1423, 1440, 1482, 1491, 1499, 1505, 1556, 1619, 1666, 1714, 3025, 3029, 3084, 3086, 3127, 3141, 3142, 3182, 3198, 3204, 3217
Zero-point energy: 121.9 kcal/mol
Entropy at 298.15 K (vibrations below 60 cm^-1 counted as 60): 479.1 J/(mol K)
Rotational constants (GHz): 2.052, 0.282, 0.266

25
C11H11F3
H 0.3415 -3.3276 -0.5059
C 2.4825 -2.2126 -2.1164
H -0.7304 -1.9651 -0.8469
C -0.2495 -0.2573 1.0229
C -1.4186 1.7945 1.4686
C 0.1466 -2.5033 -1.1954
C 1.4505 -0.3793 -0.8285
C -0.7192 2.4177 0.4381
H 0.7571 2.1820 -1.0912
C -1.1807 0.4595 1.7654
H -1.7086 -0.0143 2.5795
H 2.8191 -3.1455 -1.6601
C 1.3524 -1.6208 -1.3274
F -2.8099 1.9748 3.3620
H 3.3304 -1.5340 -2.1780
C -2.4437 2.5791 2.2279
C 0.4482 0.3428 -0.0279
H -0.0442 -1.2866 1.2791
H -0.0841 -2.9514 -2.1631
F -3.5602 2.7642 1.5057
H 2.1555 -2.4566 -3.1290
C 0.2099 1.6970 -0.2940
H -0.8992 3.4603 0.2172
H 2.3499 0.1835 -1.0560
F -1.9952 3.7988 2.5531